Calculated conformers (gas phase, atoms numbered as in the SMILES, hydrogens last, ±0.4 kJ/mol)

CS/C=N/Cc1cccs1

conformer  shape                                                  relative energy (kJ/mol)
1          C1-S2-C3-N4 1°; C3-N4-C5-C6 119°; N4-C5-C6-C7 -133°    0.00
2          C1-S2-C3-N4 1°; C3-N4-C5-C6 117°; N4-C5-C6-C7 63°      3.41
3          C1-S2-C3-N4 0°; C3-N4-C5-C6 180°; N4-C5-C6-C7 0°       8.36
4          C1-S2-C3-N4 180°; C3-N4-C5-C6 -118°; N4-C5-C6-C7 132°  14.97
5          C1-S2-C3-N4 176°; C3-N4-C5-C6 119°; N4-C5-C6-C7 10°    15.91

C=C[C@@H](O)/C=C/Br

conformer  shape                                                   relative energy (kJ/mol)
1          C1-C2-C3-O4 121°; C2-C3-O4-H12 -53°; C2-C3-C5-C6 -118°  0.00
2          C1-C2-C3-O4 -4°; C2-C3-O4-H12 175°; C2-C3-C5-C6 119°    1.77
3          C1-C2-C3-O4 118°; C2-C3-O4-H12 -49°; C2-C3-C5-C6 116°   3.77
4          C1-C2-C3-O4 -1°; C2-C3-O4-H12 73°; C2-C3-C5-C6 -12°     3.79
5          C1-C2-C3-O4 -7°; C2-C3-O4-H12 -58°; C2-C3-C5-C6 -124°   3.98

C=C[C@@H](O)/C=C\Br

conformer  shape                                                  relative energy (kJ/mol)
1          C1-C2-C3-O4 122°; C2-C3-O4-H12 -55°; C2-C3-C5-C6 90°   0.00
2          C1-C2-C3-O4 -3°; C2-C3-O4-H12 -179°; C2-C3-C5-C6 115°  0.61
3          C1-C2-C3-O4 128°; C2-C3-O4-H12 178°; C2-C3-C5-C6 119°  2.69
4          C1-C2-C3-O4 4°; C2-C3-O4-H12 53°; C2-C3-C5-C6 89°      3.99
5          C1-C2-C3-O4 -131°; C2-C3-O4-H12 50°; C2-C3-C5-C6 92°   4.56

C[C@@H](c1cc(N)cnn1)[C@@H]1CCC[C@@H](Cl)C1

conformer  shape                                                                                               relative energy (kJ/mol)
1          C1-C2-C3-C4 62°; C4-C5-N6-H22 23°; C1-C2-C10-C11 178°; C2 on C10 equatorial; Cl15 on C14 axial      0.00
2          C1-C2-C3-C4 -113°; C4-C5-N6-H22 -23°; C1-C2-C10-C11 -179°; C2 on C10 equatorial; Cl15 on C14 axial  1.77
3          C1-C2-C3-C4 -151°; C4-C5-N6-H22 -160°; C1-C2-C10-C11 66°; C2 on C10 equatorial; Cl15 on C14 axial   2.38
4          C1-C2-C3-C4 42°; C4-C5-N6-H22 -159°; C1-C2-C10-C11 -66°; C2 on C10 equatorial; Cl15 on C14 axial    2.47
5          C1-C2-C3-C4 -128°; C4-C5-N6-H22 23°; C1-C2-C10-C11 -58°; C2 on C10 equatorial; Cl15 on C14 axial    2.51